Conformers, calculated (isolated molecules, atoms numbered as in the SMILES, hydrogens last, ±0.4 kJ/mol)

C#CC[C@H]1C[C@H]1/C=C/CC#N

conformer: shape | relative energy (kJ/mol)
1: C2-C3-C4-C5 -153°; C5-C6-C7-C8 -20°; C7-C8-C9-C10 0° | 0.00
2: C2-C3-C4-C5 82°; C5-C6-C7-C8 -20°; C7-C8-C9-C10 0° | 0.71
3: C2-C3-C4-C5 -151°; C5-C6-C7-C8 -21°; C7-C8-C9-C10 124° | 1.39
4: C2-C3-C4-C5 -156°; C5-C6-C7-C8 148°; C7-C8-C9-C10 -121° | 7.30

C#CC[C@H]1C[C@@H]1/C=C/CC#N

1: C2-C3-C4-C5 -36°; C5-C6-C7-C8 20°; C7-C8-C9-C10 0° | 0.00
2: C2-C3-C4-C5 -37°; C5-C6-C7-C8 -92°; C7-C8-C9-C10 1° | 1.84
3: C2-C3-C4-C5 -156°; C5-C6-C7-C8 -99°; C7-C8-C9-C10 -1° | 1.94
4: C2-C3-C4-C5 -155°; C5-C6-C7-C8 -96°; C7-C8-C9-C10 -120° | 4.13
5: C2-C3-C4-C5 85°; C5-C6-C7-C8 -35°; C7-C8-C9-C10 -121° | 7.39

C#CC[C@H]1C[C@@H]1/C=C\CC#N

1: C2-C3-C4-C5 -36°; C5-C6-C7-C8 147°; C7-C8-C9-C10 -124° | 0.00
2: C2-C3-C4-C5 -144°; C5-C6-C7-C8 -179°; C7-C8-C9-C10 119° | 1.32
3: C2-C3-C4-C5 -149°; C5-C6-C7-C8 157°; C7-C8-C9-C10 -98° | 2.39
4: C2-C3-C4-C5 -37°; C5-C6-C7-C8 51°; C7-C8-C9-C10 -111° | 5.20

C#CC[C@H]1C[C@H]1/C=C/NC(C)=O

1: C2-C3-C4-C5 -152°; C5-C6-C7-C8 -25°; C7-C8-N9-C10 -178°; C8-N9-C10-C11 -179° | 0.00
2: C2-C3-C4-C5 83°; C5-C6-C7-C8 -25°; C7-C8-N9-C10 -180°; C8-N9-C10-C11 -178° | 3.46
3: C2-C3-C4-C5 83°; C5-C6-C7-C8 -25°; C7-C8-N9-C10 -177°; C8-N9-C10-C11 178° | 3.59
4: C2-C3-C4-C5 -158°; C5-C6-C7-C8 134°; C7-C8-N9-C10 -180°; C8-N9-C10-C11 178° | 7.18
5: C2-C3-C4-C5 84°; C5-C6-C7-C8 126°; C7-C8-N9-C10 178°; C8-N9-C10-C11 179° | 8.75

C#CC[C@H]1C[C@H]1/C=C\NC(C)=O

1: C2-C3-C4-C5 -168°; C5-C6-C7-C8 150°; C7-C8-N9-C10 -179°; C8-N9-C10-C11 176° | 0.00
2: C2-C3-C4-C5 -153°; C5-C6-C7-C8 -58°; C7-C8-N9-C10 180°; C8-N9-C10-C11 -178° | 3.01
3: C2-C3-C4-C5 83°; C5-C6-C7-C8 -55°; C7-C8-N9-C10 180°; C8-N9-C10-C11 -180° | 4.77
4: C2-C3-C4-C5 -158°; C5-C6-C7-C8 154°; C7-C8-N9-C10 -171°; C8-N9-C10-C11 -12° | 4.99
5: C2-C3-C4-C5 85°; C5-C6-C7-C8 147°; C7-C8-N9-C10 -180°; C8-N9-C10-C11 177° | 5.92

C#CC[C@H]1C[C@@H]1/C=C/NC(C)=O

1: C2-C3-C4-C5 -36°; C5-C6-C7-C8 21°; C7-C8-N9-C10 178°; C8-N9-C10-C11 -180° | 0.00
2: C2-C3-C4-C5 -154°; C5-C6-C7-C8 24°; C7-C8-N9-C10 179°; C8-N9-C10-C11 -178° | 0.44
3: C2-C3-C4-C5 -37°; C5-C6-C7-C8 -96°; C7-C8-N9-C10 180°; C8-N9-C10-C11 -178° | 0.53
4: C2-C3-C4-C5 -152°; C5-C6-C7-C8 26°; C7-C8-N9-C10 -180°; C8-N9-C10-C11 177° | 0.61
5: C2-C3-C4-C5 -154°; C5-C6-C7-C8 -101°; C7-C8-N9-C10 -179°; C8-N9-C10-C11 -177° | 2.40